Calculated electron affinities of radicals (isolated molecules, 298.15 K, ±0.5 kcal/mol)

radical: anion; electron affinity (kcal/mol)
N#C[C](N)Cc1ccc(Cl)cc1: N#C[C-](N)Cc1ccc(Cl)cc1; 28.7
C=CCCC[CH]C(=O)OC: C=CCCC[CH-]C(=O)OC; 37.3
N#CC([NH])Cc1ccc(Cl)cc1: N#CC([NH-])Cc1ccc(Cl)cc1; 46.7
CC(C)(C)CN=C[CH]C(=O)O: CC(C)(C)CN=C[CH-]C(=O)O; 59.5
COC(=O)[CH]C(C(=O)NCCN)S(C)(=O)=O: COC(=O)[CH-]C(C(=O)NCCN)S(C)(=O)=O; 63.6
[CH2]S(=O)(=O)C(CC(=O)OC)C(=O)NCCN: [CH2-]S(=O)(=O)C(CC(=O)OC)C(=O)NCCN; 65.5
COC(=O)CC(C(=O)[N]CCN)S(C)(=O)=O: COC(=O)CC(C(=O)[N-]CCN)S(C)(=O)=O; 81.4
CC(C)(C)CN=CCC([O])=O: CC(C)(C)CN=CCC(=O)[O-]; 84.8